Computed conformers (isolated molecules, atoms numbered as in the SMILES, hydrogens last, from a machine-learned potential, ±0.004 eV)

CO/C=N/N:

{"conformer": "1", "shape": "C1-O2-C3-N4 -1°; C3-N4-N5-H10 39°", "relative_energy_ev": 0.000}
{"conformer": "2", "shape": "C1-O2-C3-N4 -175°; C3-N4-N5-H10 113°", "relative_energy_ev": 0.230}

COC/C=N/N:

{"conformer": "1", "shape": "C1-O2-C3-C4 -71°; O2-C3-C4-N5 118°; C4-N5-N6-H13 -154°", "relative_energy_ev": 0.000}
{"conformer": "2", "shape": "C1-O2-C3-C4 -73°; O2-C3-C4-N5 121°; C4-N5-N6-H13 153°", "relative_energy_ev": 0.005}
{"conformer": "3", "shape": "C1-O2-C3-C4 177°; O2-C3-C4-N5 127°; C4-N5-N6-H13 29°", "relative_energy_ev": 0.013}
{"conformer": "4", "shape": "C1-O2-C3-C4 81°; O2-C3-C4-N5 122°; C4-N5-N6-H13 29°", "relative_energy_ev": 0.081}
{"conformer": "5", "shape": "C1-O2-C3-C4 -74°; O2-C3-C4-N5 -2°; C4-N5-N6-H13 -153°", "relative_energy_ev": 0.121}

COc1ccc(/C=N/N)cc1:

{"conformer": "1", "shape": "C1-O2-C3-C4 -1°; C5-C6-C7-N8 178°; C7-N8-N9-H18 -154°", "relative_energy_ev": 0.000}
{"conformer": "2", "shape": "C1-O2-C3-C4 1°; C5-C6-C7-N8 -1°; C7-N8-N9-H18 153°", "relative_energy_ev": 0.006}

COc1ccc(/C=N\N)cc1:

{"conformer": "1", "shape": "C1-O2-C3-C4 2°; C5-C6-C7-N8 37°; C7-N8-N9-H18 32°", "relative_energy_ev": 0.000}
{"conformer": "2", "shape": "C1-O2-C3-C4 0°; C5-C6-C7-N8 146°; C7-N8-N9-H18 -156°", "relative_energy_ev": 0.004}
{"conformer": "3", "shape": "C1-O2-C3-C4 -180°; C5-C6-C7-N8 -66°; C7-N8-N9-H18 155°", "relative_energy_ev": 0.091}

CP(C)/C=N\N:

{"conformer": "1", "shape": "C1-P2-C4-N5 -179°; C4-N5-N6-H14 33°", "relative_energy_ev": 0.000}
{"conformer": "2", "shape": "C1-P2-C4-N5 63°; C4-N5-N6-H14 -31°", "relative_energy_ev": 0.249}

C[S@@](=O)/C=N/N:

{"conformer": "1", "shape": "C1-S2-C4-N5 44°; C4-N5-N6-H11 -155°", "relative_energy_ev": 0.000}
{"conformer": "2", "shape": "C1-S2-C4-N5 73°; C4-N5-N6-H11 28°", "relative_energy_ev": 0.007}